## Conformers of CP(C)c1nnc([C@H](O)[C@H]2CC[C@H]3CCC[C@H]3CCN2)[nH]1, calculated (gas phase, atoms numbered as in the SMILES, hydrogens last, from a machine-learned potential, ±0.1 kcal/mol)

conformer	shape	energy above the lowest (kcal/mol)
1	C1-P2-C4-N5 -114°; N6-C7-C8-O9 -106°; C7-C8-O9-H29 54°; C7-C8-C10-C11 -57°; hydrogen bond N21-H···N20 2.15 Å	0.00
2	C1-P2-C4-N5 -96°; N6-C7-C8-O9 -131°; C7-C8-O9-H29 161°; C7-C8-C10-C11 -56°	0.57
3	C1-P2-C4-N5 50°; N6-C7-C8-O9 138°; C7-C8-O9-H29 -84°; C7-C8-C10-C11 -67°; hydrogen bond O9-H···N20 2.17 Å	0.85
4	C1-P2-C4-N5 -56°; N6-C7-C8-O9 142°; C7-C8-O9-H29 -72°; C7-C8-C10-C11 176°; hydrogen bond N20-H···N6 2.10 Å	1.69
5	C1-P2-C4-N5 -58°; N6-C7-C8-O9 -9°; C7-C8-O9-H29 9°; C7-C8-C10-C11 173°; hydrogen bond O9-H···N6 2.06 Å; hydrogen bond N21-H···N20 2.22 Å	1.90